**Binding of pairs of molecules, computed (gas phase, best geometry found, against the relaxed molecules far apart, ±0.4 kJ/mol)**

pair: binding energy (kJ/mol) | closest contact
CNC (dimethylamine) with F (hydrogen fluoride): 59.7 | N···H 1.62 Å
C[P@@H][SiH3] with C=O (formaldehyde): 13.7 | H···O 2.61 Å
C=CCl (vinyl chloride) with CN (methylamine): 16.0 | H···N 2.34 Å
CCCP(C)C with c1ccncc1 (pyridine): 19.7 | H···H 2.83 Å
COCN with FC(F)F (fluoroform): 10.5 | O···H 2.39 Å
S (hydrogen sulfide) with BrBr (bromine): 16.5 | S···Br 3.09 Å

12
CNC and F, binding energy 59.7 kJ/mol
C 0.756 0.928 0.505
N 0.190 -0.045 -0.428
C -1.259 -0.162 -0.282
H 1.823 1.024 0.327
H 0.612 0.563 1.520
H 0.286 1.912 0.419
H 0.407 0.239 -1.375
H -1.646 -0.857 -1.021
H -1.769 0.800 -0.389
H -1.478 -0.560 0.707
F 1.222 -2.347 0.134
H 0.855 -1.494 -0.116

14
C[P@@H][SiH3] and C=O, binding energy 13.7 kJ/mol
C -0.809 -1.254 1.099
P 0.709 -1.007 0.064
Si 1.428 0.928 0.928
H -1.568 -0.561 0.742
H -1.176 -2.268 0.950
H -0.636 -1.090 2.160
H 1.612 -1.785 0.827
H 1.366 0.941 2.405
H 2.826 1.143 0.501
H 0.593 2.028 0.410
C -1.080 0.729 -2.536
O -1.597 0.858 -1.453
H -1.504 1.206 -3.432
H -0.167 0.130 -2.665

13
C=CCl and CN, binding energy 16.0 kJ/mol
C -1.134 -0.334 -2.602
C -0.973 0.156 -1.380
Cl -1.298 1.817 -1.008
H -1.474 0.278 -3.424
H -0.918 -1.376 -2.782
H -0.639 -0.406 -0.517
C 1.304 0.365 1.483
N 0.240 -0.629 1.643
H 0.876 1.280 1.080
H 1.835 0.611 2.406
H 2.030 -0.004 0.761
H -0.459 -0.284 2.286
H 0.611 -1.474 2.054